## Acidities, computed (isolated molecules, 298.15 K, from a machine-learned potential, ±2 kJ/mol)

### C=C(C)C(C)=O

ion formed,atom,deprotonation enthalpy (kJ/mol)
C=C(C)C([CH2-])=O,C,1533.4

### C#CCc1ccc(OC(C)=O)cc1

ion formed,atom,deprotonation enthalpy (kJ/mol)
C#CCc1ccc(OC([CH2-])=O)cc1,C,1511.8
[C-]#CCc1ccc(OC(C)=O)cc1,C,1563.6